**Computed reaction thermochemistry (isolated molecules, 298.15 K, ±3 kJ/mol)**

reaction: heat of reaction (kJ/mol)
COC1CC(=O)N(SC)C1 + chlorine (ClCl) ⇌ COC1(Cl)CC(=O)N(SC)C1 + hydrogen chloride (Cl): -140.2
COC1CC(=O)N(SC)C1 + chlorine (ClCl) ⇌ CSN1CC(OCCl)CC1=O + hydrogen chloride (Cl): -133.3
COC1CC(=O)N([N+](=O)[O-])C1 + chlorine (ClCl) ⇌ COC1(Cl)CC(=O)N([N+](=O)[O-])C1 + hydrogen chloride (Cl): -133.1
COC1CC(=O)N([N+](=O)[O-])C1 + chlorine (ClCl) ⇌ O=C1CC(OCCl)CN1[N+](=O)[O-] + hydrogen chloride (Cl): -130.8
COC1CNC(=O)C1 + chlorine (ClCl) ⇌ O=C1CC(OCCl)CN1 + hydrogen chloride (Cl): -133.6
COC1CNC(=O)C1 + chlorine (ClCl) ⇌ COC1CC(=O)NC1Cl + hydrogen chloride (Cl): -136.6